# Computed heats of reaction (isolated molecules, 298.15 K, machine-learned potential, ±0.8 kcal/mol)

reaction,heat of reaction (kcal/mol),Gibbs energy of reaction (kcal/mol),log10 K
CSc1cc(CCC(C)(C)C)ccc1[N+](=O)[O-] + O (water) -> CSc1cccc(CCC(C)(C)C)c1 + O[N+](=O)[O-] (nitric acid),25.7,24.2,-17.8
CSc1cccc(C(Cl)CC(C)(C)C)c1 + Cl (hydrogen chloride) -> CSc1cccc(CCC(C)(C)C)c1 + ClCl (chlorine),28.3,27.5,-20.2
CS(=O)c1cccc(CCC(C)(C)C)c1 + O (water) -> CSc1cccc(CCC(C)(C)C)c1 + OO (hydrogen peroxide),51.0,49.5,-36.3
CSc1ccc([N+](=O)[O-])c(CCC(C)(C)C)c1 + O (water) -> CSc1cccc(CCC(C)(C)C)c1 + O[N+](=O)[O-] (nitric acid),29.4,27.5,-20.1
CSc1cc(CCC(C)(C)C)ccc1Cl + Cl (hydrogen chloride) -> CSc1cccc(CCC(C)(C)C)c1 + ClCl (chlorine),27.8,27.4,-20.1
CCC(C)(C)C + CSc1cccc(C)c1 -> CSc1cccc(CCC(C)(C)C)c1 + C (methane),-4.1,-0.4,0.3
CC(C)(C)C (neopentane) + CCc1cccc(SC)c1 -> CSc1cccc(CCC(C)(C)C)c1 + C (methane),-1.9,-0.6,0.4
CSc1cc(Cl)cc(CCC(C)(C)C)c1 + Cl (hydrogen chloride) -> CSc1cccc(CCC(C)(C)C)c1 + ClCl (chlorine),29.8,29.3,-21.4
CSc1cc(Cl)cc(CCC(F)(F)F)c1 + Cl (hydrogen chloride) -> CSc1cccc(CCC(F)(F)F)c1 + ClCl (chlorine),29.4,28.8,-21.1
FC(F)(F)CCc1cccc(SCCl)c1 + Cl (hydrogen chloride) -> CSc1cccc(CCC(F)(F)F)c1 + ClCl (chlorine),26.3,25.6,-18.8
CSc1cccc(CC(Cl)C(F)(F)F)c1 + Cl (hydrogen chloride) -> CSc1cccc(CCC(F)(F)F)c1 + ClCl (chlorine),25.1,24.2,-17.7
CC(F)(F)F + CCc1cccc(SC)c1 -> CSc1cccc(CCC(F)(F)F)c1 + C (methane),-2.0,0.0,0.0
CSc1cccc(CCC(F)(F)F)c1Cl + Cl (hydrogen chloride) -> CSc1cccc(CCC(F)(F)F)c1 + ClCl (chlorine),27.8,27.0,-19.8
CS(=O)c1cccc(CCC(F)(F)F)c1 + O (water) -> CSc1cccc(CCC(F)(F)F)c1 + OO (hydrogen peroxide),50.6,49.1,-36.0
CSc1cc(CCC(F)(F)F)ccc1[N+](=O)[O-] + O (water) -> CSc1cccc(CCC(F)(F)F)c1 + O[N+](=O)[O-] (nitric acid),24.6,23.2,-17.0
CSc1cccc(CCC(F)(F)F)c1[N+](=O)[O-] + O (water) -> CSc1cccc(CCC(F)(F)F)c1 + O[N+](=O)[O-] (nitric acid),25.1,23.5,-17.3
CSc1cccc(CCC(=O)O)c1 + N (ammonia) -> CSc1cccc(CCC(N)=O)c1 + O (water),-1.3,-1.6,1.1
NC(=O)CCc1cccc(SCCl)c1 + Cl (hydrogen chloride) -> CSc1cccc(CCC(N)=O)c1 + ClCl (chlorine),28.1,26.8,-19.6
CSc1cccc(CCC(N)=O)c1Cl + Cl (hydrogen chloride) -> CSc1cccc(CCC(N)=O)c1 + ClCl (chlorine),27.8,27.3,-20.0
CSc1ccc(Cl)c(CCC(N)=O)c1 + Cl (hydrogen chloride) -> CSc1cccc(CCC(N)=O)c1 + ClCl (chlorine),30.3,29.6,-21.7
CSc1cc(CCC(N)=O)ccc1[N+](=O)[O-] + O (water) -> CSc1cccc(CCC(N)=O)c1 + O[N+](=O)[O-] (nitric acid),25.1,23.9,-17.6
CS(=O)c1cccc(CCC(N)=O)c1 + O (water) -> CSc1cccc(CCC(N)=O)c1 + OO (hydrogen peroxide),50.6,49.3,-36.2
CC(N)=O (acetamide) + CCc1cccc(SC)c1 -> CSc1cccc(CCC(N)=O)c1 + C (methane),-4.5,-0.5,0.4
CCC(N)=O + CSc1cccc(C)c1 -> CSc1cccc(CCC(N)=O)c1 + C (methane),-5.3,-0.8,0.6
CSc1cccc(CCCN)c1Cl + Cl (hydrogen chloride) -> CSc1cccc(CCCN)c1 + ClCl (chlorine),28.5,27.8,-20.4
CSc1cc(CCCN)cc([N+](=O)[O-])c1 + O (water) -> CSc1cccc(CCCN)c1 + O[N+](=O)[O-] (nitric acid),32.2,30.3,-22.2
CSc1ccc([N+](=O)[O-])c(CCCN)c1 + O (water) -> CSc1cccc(CCCN)c1 + O[N+](=O)[O-] (nitric acid),29.3,27.6,-20.2
CSc1cccc(CCC(N)Cl)c1 + Cl (hydrogen chloride) -> CSc1cccc(CCCN)c1 + ClCl (chlorine),36.9,35.9,-26.3
CCCc1cccc(SC)c1 + CN (methylamine) -> CSc1cccc(CCCN)c1 + C (methane),-4.2,-2.0,1.5
CCCN + CSc1cccc(C)c1 -> CSc1cccc(CCCN)c1 + C (methane),-3.6,-0.3,0.2
CS(=O)c1cccc(CCCN)c1 + O (water) -> CSc1cccc(CCCN)c1 + OO (hydrogen peroxide),52.1,50.2,-36.8
CSc1cc(CCCN)ccc1Cl + Cl (hydrogen chloride) -> CSc1cccc(CCCN)c1 + ClCl (chlorine),28.9,28.1,-20.6
CSc1cccc(CC(Cl)CO)c1 + Cl (hydrogen chloride) -> CSc1cccc(CCCO)c1 + ClCl (chlorine),33.0,32.0,-23.4
CCCc1cccc(SC)c1 + CO (methanol) -> CSc1cccc(CCCO)c1 + C (methane),-6.3,-3.8,2.8
C=CCc1cccc(SC)c1 + O (water) -> CSc1cccc(CCCO)c1,-9.1,2.4,-1.8
CSc1cc(CCCO)ccc1[N+](=O)[O-] + O (water) -> CSc1cccc(CCCO)c1 + O[N+](=O)[O-] (nitric acid),25.8,24.4,-17.9
CSc1cccc(CCCO)c1Cl + Cl (hydrogen chloride) -> CSc1cccc(CCCO)c1 + ClCl (chlorine),28.1,27.4,-20.1
CSc1cccc(CCC=O)c1 + [H][H] (hydrogen) -> CSc1cccc(CCCO)c1,-16.7,-8.0,5.9
CSc1cc(CCCO)cc([N+](=O)[O-])c1 + O (water) -> CSc1cccc(CCCO)c1 + O[N+](=O)[O-] (nitric acid),31.0,29.4,-21.5
CSc1ccc(Cl)c(CCCO)c1 + Cl (hydrogen chloride) -> CSc1cccc(CCCO)c1 + ClCl (chlorine),30.2,29.5,-21.6
CSc1cc(CCN(C)C)ccc1[N+](=O)[O-] + O (water) -> CSc1cccc(CCN(C)C)c1 + O[N+](=O)[O-] (nitric acid),25.8,24.3,-17.8
CSc1cc(CCN(C)C)ccc1Cl + Cl (hydrogen chloride) -> CSc1cccc(CCN(C)C)c1 + ClCl (chlorine),27.9,27.6,-20.2
CSc1cccc(CCN(C)C)c1[N+](=O)[O-] + O (water) -> CSc1cccc(CCN(C)C)c1 + O[N+](=O)[O-] (nitric acid),26.3,25.0,-18.3
CSc1cccc(CCN(C)CCl)c1 + Cl (hydrogen chloride) -> CSc1cccc(CCN(C)C)c1 + ClCl (chlorine),33.9,33.5,-24.6
CN(C)CCc1cccc(SCCl)c1 + Cl (hydrogen chloride) -> CSc1cccc(CCN(C)C)c1 + ClCl (chlorine),27.0,26.4,-19.4
CSc1ccc(Cl)c(CCN(C)C)c1 + Cl (hydrogen chloride) -> CSc1cccc(CCN(C)C)c1 + ClCl (chlorine),30.0,29.4,-21.6
CCN(C)C + CSc1cccc(C)c1 -> CSc1cccc(CCN(C)C)c1 + C (methane),-3.7,-0.1,0.1
CCc1cccc(SC)c1 + CN(C)C (trimethylamine) -> CSc1cccc(CCN(C)C)c1 + C (methane),-3.6,-1.6,1.2
CSc1cccc(CCO)c1[N+](=O)[O-] + O (water) -> CSc1cccc(CCO)c1 + O[N+](=O)[O-] (nitric acid),25.1,23.9,-17.5
CS(=O)c1cccc(CCO)c1 + O (water) -> CSc1cccc(CCO)c1 + OO (hydrogen peroxide),50.4,49.0,-35.9
CCc1cccc(SC)c1 + CO (methanol) -> CSc1cccc(CCO)c1 + C (methane),-6.9,-4.6,3.4
OCCc1cccc(SCCl)c1 + Cl (hydrogen chloride) -> CSc1cccc(CCO)c1 + ClCl (chlorine),26.6,25.9,-19.0
CSc1cccc(CC(O)Cl)c1 + Cl (hydrogen chloride) -> CSc1cccc(CCO)c1 + ClCl (chlorine),33.2,32.5,-23.9
C=Cc1cccc(SC)c1 + O (water) -> CSc1cccc(CCO)c1,-7.9,3.5,-2.6
CSc1cccc(CC=O)c1 + [H][H] (hydrogen) -> CSc1cccc(CCO)c1,-18.4,-9.2,6.7
CSc1cccc(CCO)c1Cl + Cl (hydrogen chloride) -> CSc1cccc(CCO)c1 + ClCl (chlorine),27.5,26.9,-19.7
CC(=O)OCCc1cccc(S(C)=O)c1 + O (water) -> CSc1cccc(CCOC(C)=O)c1 + OO (hydrogen peroxide),51.9,49.4,-36.2
CSc1cccc(CCOC(=O)CCl)c1 + Cl (hydrogen chloride) -> CSc1cccc(CCOC(C)=O)c1 + ClCl (chlorine),24.0,22.2,-16.2
CCOC(C)=O (ethyl acetate) + CSc1cccc(C)c1 -> CSc1cccc(CCOC(C)=O)c1 + C (methane),-3.9,0.0,0.0
CSc1cccc(CC(Cl)OC(C)=O)c1 + Cl (hydrogen chloride) -> CSc1cccc(CCOC(C)=O)c1 + ClCl (chlorine),30.8,29.8,-21.8
CSc1cc(Cl)cc(CCOC(C)=O)c1 + Cl (hydrogen chloride) -> CSc1cccc(CCOC(C)=O)c1 + ClCl (chlorine),29.6,28.4,-20.8
CSc1ccc(Cl)c(CCOC(C)=O)c1 + Cl (hydrogen chloride) -> CSc1cccc(CCOC(C)=O)c1 + ClCl (chlorine),29.7,28.6,-21.0
CSc1cc(CCOC(C)=O)ccc1[N+](=O)[O-] + O (water) -> CSc1cccc(CCOC(C)=O)c1 + O[N+](=O)[O-] (nitric acid),24.9,23.5,-17.2
CSc1cccc(CCOC(C)=O)c1[N+](=O)[O-] + O (water) -> CSc1cccc(CCOC(C)=O)c1 + O[N+](=O)[O-] (nitric acid),25.3,23.6,-17.3
CSc1cc(CCS)ccc1Cl + Cl (hydrogen chloride) -> CSc1cccc(CCS)c1 + ClCl (chlorine),28.2,27.2,-20.0
CCc1cccc(SC)c1 + CS (methanethiol) -> CSc1cccc(CCS)c1 + C (methane),-3.8,-1.8,1.3
CCS + CSc1cccc(C)c1 -> CSc1cccc(CCS)c1 + C (methane),-3.9,-0.9,0.7
CS(=O)c1cccc(CCS)c1 + O (water) -> CSc1cccc(CCS)c1 + OO (hydrogen peroxide),51.5,49.5,-36.3
CSc1cccc(C(Cl)CS)c1 + Cl (hydrogen chloride) -> CSc1cccc(CCS)c1 + ClCl (chlorine),30.5,29.3,-21.5
CSc1ccc(Cl)c(CCS)c1 + Cl (hydrogen chloride) -> CSc1cccc(CCS)c1 + ClCl (chlorine),29.7,28.9,-21.2
CSc1cccc(CC(S)Cl)c1 + Cl (hydrogen chloride) -> CSc1cccc(CCS)c1 + ClCl (chlorine),29.0,27.4,-20.1
CSc1ccc([N+](=O)[O-])c(CCS)c1 + O (water) -> CSc1cccc(CCS)c1 + O[N+](=O)[O-] (nitric acid),29.2,27.1,-19.9
Cc1cccc(CC(Cl)Br)c1 + Cl (hydrogen chloride) -> Cc1cccc(CCBr)c1 + ClCl (chlorine),26.5,25.5,-18.7
CCBr (bromoethane) + Cc1cccc(C)c1 -> Cc1cccc(CCBr)c1 + C (methane),-3.0,-0.5,0.4
ClCc1cccc(CCBr)c1 + Cl (hydrogen chloride) -> Cc1cccc(CCBr)c1 + ClCl (chlorine),27.1,26.0,-19.0
Cc1cccc(CCBr)c1Cl + Cl (hydrogen chloride) -> Cc1cccc(CCBr)c1 + ClCl (chlorine),30.5,28.9,-21.2
Cc1cc(CCBr)cc([N+](=O)[O-])c1 + O (water) -> Cc1cccc(CCBr)c1 + O[N+](=O)[O-] (nitric acid),30.7,28.6,-20.9
Cc1cccc(CCBr)c1[N+](=O)[O-] + O (water) -> Cc1cccc(CCBr)c1 + O[N+](=O)[O-] (nitric acid),27.7,25.0,-18.3
Cc1cccc(CCCl)c1 + Br (hydrogen bromide) -> Cc1cccc(CCBr)c1 + Cl (hydrogen chloride),-2.2,-2.1,1.6
Cc1ccc(Cl)c(CCBr)c1 + Cl (hydrogen chloride) -> Cc1cccc(CCBr)c1 + ClCl (chlorine),29.8,28.9,-21.2
Cc1cccc(CCC(N)=O)c1 -> Cc1cccc(CCC#N)c1 + O (water),17.7,6.3,-4.6
Cc1cc(CCC#N)ccc1[N+](=O)[O-] + O (water) -> Cc1cccc(CCC#N)c1 + O[N+](=O)[O-] (nitric acid),28.5,26.2,-19.2
Cc1cccc(CCC#N)c1[N+](=O)[O-] + O (water) -> Cc1cccc(CCC#N)c1 + O[N+](=O)[O-] (nitric acid),28.4,26.1,-19.1
Cc1cccc(C(Cl)CC#N)c1 + Cl (hydrogen chloride) -> Cc1cccc(CCC#N)c1 + ClCl (chlorine),28.1,27.4,-20.1
Cc1cccc(CCC#N)c1Cl + Cl (hydrogen chloride) -> Cc1cccc(CCC#N)c1 + ClCl (chlorine),30.8,29.3,-21.5
N#CCCc1cccc(CCl)c1 + Cl (hydrogen chloride) -> Cc1cccc(CCC#N)c1 + ClCl (chlorine),27.2,26.1,-19.1
C#N (hydrogen cyanide) + CCCc1cccc(C)c1 -> Cc1cccc(CCC#N)c1 + C (methane),-10.0,-9.3,6.8
Cc1ccc(Cl)c(CCC#N)c1 + Cl (hydrogen chloride) -> Cc1cccc(CCC#N)c1 + ClCl (chlorine),30.3,29.6,-21.7
Cc1cccc(CC(Cl)C(C)(C)C)c1 + Cl (hydrogen chloride) -> Cc1cccc(CCC(C)(C)C)c1 + ClCl (chlorine),30.7,29.7,-21.8
Cc1cccc(C(Cl)CC(C)(C)C)c1 + Cl (hydrogen chloride) -> Cc1cccc(CCC(C)(C)C)c1 + ClCl (chlorine),29.4,28.3,-20.7
Cc1cc(CCC(C)(C)C)ccc1Cl + Cl (hydrogen chloride) -> Cc1cccc(CCC(C)(C)C)c1 + ClCl (chlorine),30.4,29.2,-21.4
CCC(C)(C)C + Cc1cccc(C)c1 -> Cc1cccc(CCC(C)(C)C)c1 + C (methane),-3.1,0.0,0.0
Cc1cccc(CCC(C)(C)C)c1Cl + Cl (hydrogen chloride) -> Cc1cccc(CCC(C)(C)C)c1 + ClCl (chlorine),31.0,29.4,-21.6
Cc1cccc(CCC(C)(C)C)c1[N+](=O)[O-] + O (water) -> Cc1cccc(CCC(C)(C)C)c1 + O[N+](=O)[O-] (nitric acid),28.8,26.5,-19.4
CC (ethane) + Cc1cccc(CCC(C)C)c1 -> Cc1cccc(CCC(C)(C)C)c1 + C (methane),-4.6,-3.5,2.5
Cc1cc(CCC(C)(C)C)ccc1[N+](=O)[O-] + O (water) -> Cc1cccc(CCC(C)(C)C)c1 + O[N+](=O)[O-] (nitric acid),29.5,27.1,-19.8